Molecules relaxed and distorted: calculated positions (pm); atoms in the order of the SMILES, hydrogens last

CC(C)/N=C\C=C/[SiH3]

49 zJ higher:
21
positions
C 124.3 216.3 -3.4
C 44.7 131.4 -99.9
C 73.5 176.3 -245.1
N 82.7 -8.1 -82.9
C 17.2 -81.4 -6.0
C -97.6 -44.8 83.9
C -151.3 -137.6 164.4
Si -109.8 -320.8 185.4
H 102.8 188.9 103.3
H 229.1 199.9 -18.6
H 105.5 322.9 -14.4
H -59.7 149.0 -82.4
H 182.1 160.0 -269.0
H 19.4 108.3 -313.8
H 48.0 277.4 -263.9
H 53.2 -187.9 -0.5
H -126.4 54.1 83.3
H -232.5 -102.9 228.5
H 33.1 -334.5 221.4
H -190.3 -378.3 287.2
H -130.2 -387.6 53.2

Relaxed:
21
positions
C 124.8 215.8 -3.1
C 43.8 132.6 -101.8
C 73.5 173.0 -245.2
N 81.2 -7.6 -85.5
C 17.3 -82.0 -3.9
C -94.9 -47.4 83.9
C -153.1 -137.7 165.0
Si -107.5 -318.3 180.8
H 99.5 190.1 99.7
H 231.1 196.9 -17.8
H 105.8 322.0 -18.3
H -62.8 148.4 -82.8
H 179.8 160.5 -265.9
H 17.9 110.7 -315.0
H 46.3 277.1 -262.0
H 51.8 -185.2 2.8
H -130.1 55.0 83.9
H -234.8 -101.9 226.9
H 34.3 -334.6 218.2
H -192.2 -377.3 286.1
H -131.2 -390.2 54.2

CC#C[C@@H]1C(=O)N[C@H]1C(C)=O

113 zJ higher:
20
positions
C 102.4 -49.0 -369.2
C 39.5 -16.4 -241.7
C -13.4 11.6 -137.0
C -74.6 47.4 -10.8
C -99.7 198.1 18.4
O -168.5 283.1 -29.9
N -13.2 202.7 134.6
C 17.4 54.0 115.6
C -30.0 -30.8 231.5
C -0.2 -177.8 220.9
O -87.5 18.8 325.6
H 41.9 -120.3 -424.9
H 114.0 40.6 -429.9
H 200.9 -92.6 -353.6
H -165.9 -9.5 7.6
H -11.3 255.4 205.9
H 122.0 32.6 92.7
H 106.5 -193.6 236.7
H -23.9 -214.9 121.2
H -56.1 -232.5 296.2

Relaxed:
20
positions
C 102.4 -49.0 -369.2
C 39.5 -16.4 -241.7
C -13.4 11.6 -137.0
C -74.6 47.4 -10.8
C -99.7 198.1 18.4
O -168.5 283.1 -29.9
N -13.6 195.6 124.9
C 17.4 54.0 115.6
C -30.0 -30.8 231.5
C -0.2 -177.8 220.9
O -87.5 18.8 325.6
H 41.9 -120.3 -424.9
H 114.0 40.6 -429.9
H 200.9 -92.6 -353.6
H -165.9 -9.5 7.6
H -11.3 255.4 205.9
H 122.0 32.6 92.7
H 106.5 -193.6 236.7
H -23.9 -214.9 121.2
H -56.1 -232.5 296.2

CCC(=S)OCc1ccccc1

1542 zJ higher:
24
positions
C -309.6 171.2 -18.4
C -307.3 42.1 -104.2
C -165.9 21.3 -162.1
S -131.5 65.5 -344.4
O -77.7 -9.2 -88.1
C 60.4 -3.4 -131.6
C 151.5 -45.3 2.6
C 191.0 -167.9 36.4
C 239.4 -204.7 141.9
C 279.3 -97.3 215.9
C 250.6 28.5 200.4
C 159.8 69.2 85.7
H -238.5 178.3 57.5
H -422.5 175.7 21.7
H -299.8 232.0 -90.8
H -386.7 32.8 -193.5
H -329.0 -43.9 -30.4
H 50.9 -102.5 -188.0
H 70.4 82.8 -165.4
H 132.3 -260.0 -40.0
H 293.7 -319.0 152.1
H 361.2 -129.9 311.8
H 276.9 116.5 258.0
H 145.3 149.2 63.2

Relaxed:
24
positions
C -321.4 167.3 -24.6
C -308.4 36.7 -103.1
C -173.8 27.7 -168.9
S -145.8 56.3 -327.1
O -80.9 -2.6 -78.4
C 56.4 -9.4 -122.0
C 139.5 -42.3 -2.2
C 177.3 -173.9 23.5
C 252.8 -204.9 136.1
C 291.0 -104.1 223.9
C 253.9 27.6 198.7
C 178.6 58.2 86.1
H -245.3 173.5 52.9
H -419.3 173.1 22.8
H -310.5 252.8 -91.2
H -384.6 30.8 -180.1
H -319.2 -48.3 -35.6
H 64.3 -85.3 -199.7
H 83.1 86.8 -165.7
H 147.3 -252.2 -45.0
H 281.8 -307.2 155.1
H 349.8 -128.0 311.3
H 283.7 106.3 266.6
H 149.8 160.6 66.2

CC(C)CNC(=O)[C@@H](N)C(=O)O

Relaxed:
26
positions
C 184.4 -74.7 149.5
C 104.7 54.9 156.4
C 166.6 152.1 255.9
C 96.1 121.8 19.5
N 28.4 40.4 -79.6
C -104.0 39.8 -92.1
O -181.1 110.6 -26.5
C -159.5 -55.9 -197.7
N -57.0 -135.3 -262.4
C -267.2 -146.1 -135.2
O -273.5 -263.1 -161.8
O -353.0 -85.2 -54.7
H 287.2 -54.6 118.3
H 188.0 -123.1 247.0
H 140.5 -145.4 79.1
H 2.4 32.3 187.8
H 172.8 107.6 355.1
H 108.1 243.7 263.4
H 267.8 179.0 225.1
H 41.3 215.6 27.6
H 196.4 143.4 -17.6
H 76.4 -28.1 -136.1
H -213.1 8.6 -267.9
H -48.9 -111.0 -360.0
H -85.6 -232.5 -257.8
H -317.9 4.9 -35.6

1251 zJ higher:
26
positions
C 183.9 -87.9 147.3
C 99.6 60.9 147.2
C 171.6 158.4 258.4
C 97.2 105.8 10.7
N 34.9 42.6 -87.9
C -99.5 17.3 -71.9
O -182.0 104.4 -33.9
C -171.1 -61.7 -203.7
N -52.5 -132.7 -273.5
C -255.1 -158.5 -132.2
O -270.8 -268.9 -162.4
O -346.6 -72.6 -60.5
H 290.2 -48.2 120.7
H 212.2 -143.0 257.0
H 125.8 -143.3 60.5
H 0.4 20.4 182.7
H 167.8 104.0 364.5
H 102.1 243.1 273.9
H 267.2 187.7 218.7
H 32.1 203.1 26.7
H 184.8 159.3 -44.9
H 59.5 -35.8 -154.8
H -212.9 16.0 -261.6
H -66.9 -105.1 -363.4
H -85.8 -223.3 -261.9
H -312.3 -6.6 -48.0

C=CC(=O)OCS

Relaxed:
13
positions
C -36.7 -127.1 -232.4
C -34.9 -13.7 -162.8
C 12.3 -13.1 -22.6
O 50.6 -109.1 39.5
O 7.3 111.6 28.7
C 50.9 121.9 164.3
S -70.8 66.9 284.7
H -3.8 -219.5 -186.7
H -70.8 -129.3 -334.8
H -66.9 80.7 -204.2
H 143.4 66.6 177.2
H 66.4 227.8 181.3
H -47.0 -63.6 267.9

34 zJ higher:
13
positions
C -36.1 -127.9 -229.2
C -34.9 -14.1 -164.2
C 15.6 -13.2 -24.5
O 48.4 -112.3 38.5
O 4.1 111.0 28.9
C 50.7 123.8 159.6
S -72.5 67.3 285.8
H -7.0 -217.6 -188.3
H -68.7 -127.1 -331.1
H -67.7 82.9 -203.1
H 143.6 66.0 180.3
H 66.9 229.1 178.0
H -47.9 -65.1 264.4

CN(C)CC(=S)OCC(F)(F)F

Relaxed:
22
positions
C 159.5 90.4 -85.2
N 126.4 154.3 40.9
C 201.7 97.2 151.2
C -16.0 165.3 67.1
C -85.7 32.6 89.4
S -118.9 -32.7 234.6
O -110.5 -26.4 -28.5
C -167.3 -156.0 -26.2
C -172.5 -202.9 -169.4
F -226.2 -325.2 -173.3
F -51.0 -209.8 -223.8
F -246.8 -123.0 -246.0
H 264.9 107.9 -106.2
H 100.3 134.4 -165.2
H 142.1 -18.0 -85.5
H 177.0 149.5 243.5
H 182.2 -9.8 166.4
H 307.9 109.9 131.0
H -30.5 225.8 156.3
H -62.7 214.8 -18.3
H -106.0 -224.6 32.0
H -268.0 -153.8 15.2

353 zJ higher:
22
positions
C 159.5 90.4 -85.2
N 126.4 154.3 40.9
C 201.7 97.2 151.2
C -11.7 147.2 40.3
C -85.7 32.6 89.4
S -118.9 -32.7 234.6
O -110.5 -26.4 -28.5
C -167.3 -156.0 -26.2
C -172.5 -202.9 -169.4
F -226.2 -325.2 -173.3
F -51.0 -209.8 -223.8
F -246.8 -123.0 -246.0
H 264.9 107.9 -106.2
H 100.3 134.4 -165.2
H 142.1 -18.0 -85.5
H 177.0 149.5 243.5
H 182.2 -9.8 166.4
H 307.9 109.9 131.0
H -30.5 225.8 156.3
H -62.7 214.8 -18.3
H -106.0 -224.6 32.0
H -268.0 -153.8 15.2

C/N=C(\CCC#N)COC

Relaxed:
22
positions
C 183.8 159.4 165.8
N 102.8 170.6 45.3
C 56.6 64.7 -7.9
C 73.9 -76.4 43.4
C -40.4 -114.1 138.8
C -24.2 -250.4 189.2
N -8.5 -358.4 227.3
C -19.5 80.0 -136.7
O -132.2 -5.0 -134.0
C -203.7 0.5 -255.5
H 189.6 257.1 213.0
H 285.3 128.8 139.6
H 144.5 88.2 238.4
H 73.1 -145.6 -40.7
H 169.4 -86.7 94.5
H -135.4 -106.7 86.4
H -43.8 -46.1 223.8
H 45.9 51.7 -220.5
H -48.4 184.6 -149.2
H -240.3 101.7 -275.0
H -288.0 -67.3 -246.7
H -140.7 -30.9 -339.2

873 zJ higher:
22
positions
C 178.3 156.1 164.0
N 98.5 179.5 42.5
C 50.6 61.5 -13.2
C 82.8 -74.2 46.9
C -34.8 -123.2 133.7
C -22.6 -257.6 181.2
N -22.6 -344.5 228.2
C -11.2 76.2 -123.8
O -139.9 -12.0 -137.6
C -203.4 -0.5 -262.1
H 188.4 248.6 219.3
H 280.2 128.4 145.6
H 142.1 85.8 242.6
H 68.6 -143.5 -24.7
H 174.1 -92.6 93.6
H -133.1 -103.7 93.7
H -51.1 -41.8 222.1
H 54.5 60.3 -208.5
H -49.5 186.2 -134.2
H -239.8 110.1 -265.1
H -292.9 -72.3 -252.2
H -138.8 -34.7 -338.4

C#CC(=S)CCl

66 zJ higher:
9
positions
C -61.4 -67.6 -206.9
C -8.9 -59.1 -104.9
C 56.7 -44.0 21.6
S 160.8 -151.4 85.8
C 18.4 87.6 104.9
Cl -160.1 85.0 139.4
H -117.8 -76.5 -295.8
H 38.8 168.8 42.9
H 72.2 77.9 195.2

Relaxed:
9
positions
C -65.0 -68.3 -206.5
C -10.0 -59.2 -99.3
C 53.4 -45.4 27.2
S 160.9 -154.1 82.5
C 18.0 77.7 106.3
Cl -156.8 82.1 140.9
H -112.8 -77.8 -300.9
H 41.3 167.2 48.9
H 71.0 77.7 200.8